# Electron affinities of radicals, computed (gas phase, 298.15 K, from a machine-learned potential, ±0.02 eV)

radical	anion	electron affinity (eV)
C[C](C#N)CF	C[C-](C#N)CF	1.920
COC(=O)[CH]CN	COC(=O)[CH-]CN	1.766
COC(=O)CC[NH]	COC(=O)CC[NH-]	1.000
[NH]c1ccncc1S	[NH-]c1ccncc1S	2.393
Nc1ccncc1[S]	Nc1ccncc1[S-]	2.494
[C]#Cc1cnn[nH]1	[C-]#Cc1cnn[nH]1	3.708
C#CC1=CN=N[N]1	C#Cc1cnn[n-]1	3.637
[O]C(=O)C1C=CCCC1	O=C([O-])C1C=CCCC1	3.474
O=C(O)[C]1C=CCCC1	O=C(O)[C-]1C=CCCC1	1.553
[O]N=CCl	[O-]N=CCl	2.099
[SiH3]C1CC1C=C[S]	[SiH3]C1CC1C=C[S-]	2.247
[N-]=[N+]=NC1CC([S])CO1	[N-]=[N+]=NC1CC([S-])CO1	2.583
Cc1cnncc1[N]O	Cc1cnncc1[N-]O	2.195
Cc1cnncc1N[O]	Cc1cnncc1N[O-]	1.841